Relaxed molecules: calculated positions (Å); atoms in the order of the SMILES, hydrogens last

atom,x (Å),y (Å),z (Å)
C1,-1.328,-2.697,1.344
C2,-0.314,-2.192,0.353
O3,-0.456,-2.339,-0.845
C4,0.863,-1.485,0.925
C5,2.075,-1.289,0.057
C6,1.225,-0.101,0.370
C7,0.404,0.534,-0.673
C8,0.148,1.835,-0.653
O9,-0.567,2.409,-1.698
C10,-1.208,3.551,-1.400
F11,-2.103,3.391,-0.421
F12,-0.371,4.515,-1.000
F13,-1.835,3.964,-2.482
H14,-1.657,-1.879,1.986
H15,-2.174,-3.131,0.824
H16,-0.866,-3.447,1.989
H17,1.012,-1.603,1.988
H18,1.989,-1.694,-0.940
H19,3.043,-1.364,0.527
H20,1.611,0.575,1.122
H21,0.016,-0.078,-1.475
H22,0.497,2.524,0.104

Bonds of each atom but hydrogen, with their lengths:
C1: C2 1.505, H14 1.091, H15 1.084, H16 1.092
C2: C1 1.505, O3 1.215, C4 1.487
O3: C2 1.215
C4: C2 1.487, C5 1.504, C6 1.534, H17 1.080
C5: C4 1.504, C6 1.494, H18 1.080, H19 1.079
C6: C4 1.534, C5 1.494, C7 1.471, H20 1.082
C7: C6 1.471, C8 1.326, H21 1.081
C8: C7 1.326, O9 1.390, H22 1.081
O9: C8 1.390, C10 1.343
C10: O9 1.343, F11 1.336, F12 1.338, F13 1.317
F11: C10 1.336
F12: C10 1.338
F13: C10 1.317

Double bonds: C2=O3, C7=C8

C7=C8 E: C6 and O9 on opposite sides

SMILES: CC(=O)[C@H]1C[C@H]1/C=C/OC(F)(F)F

atom,x (Å),y (Å),z (Å)
C1,1.506,0.350,3.985
C2,1.029,0.799,2.973
C3,0.422,1.321,1.748
C4,-0.942,0.730,1.515
C5,-1.321,0.080,0.415
C6,-0.433,-0.158,-0.773
O7,-0.063,1.027,-1.427
O8,-1.151,-1.032,-1.616
C9,-0.448,-1.642,-2.612
C10,0.805,-1.403,-2.995
H11,1.933,-0.040,4.875
H12,0.333,2.407,1.837
H13,1.078,1.136,0.899
H14,-1.650,0.845,2.326
H15,-2.322,-0.322,0.335
H16,0.509,-0.635,-0.495
H17,-0.854,1.562,-1.538
H18,-1.059,-2.396,-3.085
H19,1.214,-2.007,-3.788
H20,1.414,-0.620,-2.576

Bonds of each atom but hydrogen, with their lengths:
C1: C2 1.206, H11 1.061
C2: C1 1.206, C3 1.463
C3: C2 1.463, C4 1.505, H12 1.093, H13 1.089
C4: C3 1.505, C5 1.333, H14 1.083
C5: C4 1.333, C6 1.502, H15 1.082
C6: C5 1.502, O7 1.403, O8 1.411, H16 1.092
O7: C6 1.403, H17 0.961
O8: C6 1.411, C9 1.363
C9: O8 1.363, C10 1.332, H18 1.080
C10: C9 1.332, H19 1.077, H20 1.077

Double bonds: C4=C5, C9=C10
Triple bond: C1#C2

C6 [C@H]: H16, O7, O8 anticlockwise seen from C5
C4=C5 Z: C3 and C6 on the same side

SMILES: C#CC/C=C\[C@H](O)OC=C